Tautomers (computed, gas phase, 298.15 K, ±2 kJ/mol):

| tautomer A | tautomer B | ΔH (A to B) (kJ/mol) | ΔG (A to B) (kJ/mol) | B at equilibrium (%) |
| --- | --- | --- | --- | --- |
| NCc1cc(C(N)=O)oc1N | N=C1OC(=C(N)O)C=C1CN | 92.2 | 92.2 | <1 |
| NCc1cc(C(N)=O)oc1N | N=C(O)C1=CC(CN)C(=N)O1 | 78.1 | 80.4 | <1 |
| NCc1cc(C(N)=O)oc1N | N=C1OC(C(N)=O)C=C1CN | 14.6 | 14.9 | <1 |
| NCc1cc(C(N)=O)oc1N | N=C1OC(C(N)=O)=CC1CN | 29.9 | 30.0 | <1 |
| NCc1cc(CO)c(N)o1 | N=C1OC(CN)=CC1CO | 2.7 | 7.0 | 6 |
| Nc1cc(Cc2ccccc2)c(S)o1 | N=C1CC(Cc2ccccc2)C(=S)O1 | -20.9 | -15.4 | >99 |
| Nc1cc(Cc2ccccc2)c(S)o1 | NC1=CC(Cc2ccccc2)C(=S)O1 | 12.4 | 14.2 | <1 |
| Nc1cc(Cc2ccccc2)c(S)o1 | N=C1CC(Cc2ccccc2)=C(S)O1 | 13.9 | 14.2 | <1 |
| Nc1cc([N+](=O)[O-])c(N)o1 | N=C1OC(N)=CC1=[N+]([O-])O | 28.7 | 31.4 | <1 |
| Nc1cc([N+](=O)[O-])c(N)o1 | N=C1CC(=[N+]([O-])O)C(=N)O1 | 14.5 | 17.5 | <1 |
| Nc1cc([N+](=O)[O-])c(N)o1 | N=C1CC([N+](=O)[O-])C(=N)O1 | 2.5 | 2.1 | 30 |
| Nc1cc([N+](=O)[O-])c(N)o1 | N=C1CC([N+](=O)[O-])=C(N)O1 | -11.1 | -12.1 | >99 |
| Nc1oc(CO)cc1O | N=C1OC(CO)=CC1O | 19.0 | 19.2 | <1 |
| O=C(O)c1cc(O)oc1Cc1ccccc1 | O=C1CC(C(=O)O)=C(Cc2ccccc2)O1 | -51.1 | -49.4 | >99 |